## Conformers (calculated, gas phase, atoms numbered as in the SMILES, hydrogens last, ±0.1 kcal/mol)

### CC(=O)Nc1cc(B(O)O)c(N(N)/C=N/O)c(C)c1Br

conformer  shape                                                                                                                       relative energy (kcal/mol)
1          C1-C2-N4-C5 -178°; C2-N4-C5-C6 5°; C6-C7-B8-O9 40°; C7-B8-O9-H26 -175°; C7-B8-O10-H27 1°                                    0.00
2          C1-C2-N4-C5 175°; C2-N4-C5-C6 15°; C6-C7-B8-O9 -44°; C7-B8-O9-H26 -1°; C7-B8-O10-H27 -7°; hydrogen bond O10-H···N15 2.18 Å  0.50
3          C1-C2-N4-C5 -178°; C2-N4-C5-C6 6°; C6-C7-B8-O9 -133°; C7-B8-O9-H26 8°; C7-B8-O10-H27 -174°                                  1.20
4          C1-C2-N4-C5 178°; C2-N4-C5-C6 -5°; C6-C7-B8-O9 138°; C7-B8-O9-H26 176°; C7-B8-O10-H27 174°                                  1.99
5          C1-C2-N4-C5 180°; C2-N4-C5-C6 13°; C6-C7-B8-O9 135°; C7-B8-O9-H26 2°; C7-B8-O10-H27 -5°                                     3.67

### CC(=O)Nc1cc(B(O)O)c(N(N)/C=N\O)c(C)c1Br

conformer  shape                                                                                                                        relative energy (kcal/mol)
1          C1-C2-N4-C5 -176°; C2-N4-C5-C6 -13°; C6-C7-B8-O9 34°; C7-B8-O9-H26 6°; C7-B8-O10-H27 179°; hydrogen bond N13-H···O10 2.29 Å  0.00
2          C1-C2-N4-C5 -178°; C2-N4-C5-C6 0°; C6-C7-B8-O9 -57°; C7-B8-O9-H26 -9°; C7-B8-O10-H27 -4°                                     1.75
3          C1-C2-N4-C5 -4°; C2-N4-C5-C6 55°; C6-C7-B8-O9 52°; C7-B8-O9-H26 10°; C7-B8-O10-H27 4°; hydrogen bond O10-H···O16 2.20 Å      5.04
4          C1-C2-N4-C5 -1°; C2-N4-C5-C6 47°; C6-C7-B8-O9 -29°; C7-B8-O9-H26 175°; C7-B8-O10-H27 178°; hydrogen bond N13-H···O16 2.12 Å  6.52